Computed electron affinities of radicals (isolated molecules, 298.15 K, ±0.6 kcal/mol)

| radical | anion | electron affinity (kcal/mol) |
| --- | --- | --- |
| C=CC1CC[C](C#N)CC1C(C)C | C=CC1CC[C-](C#N)CC1C(C)C | 31.1 |
| CC1NC(=O)[C]1Cl | CC1NC(=O)[C-]1Cl | 45.4 |
| CS(=O)(=O)CC(N)(C#N)c1ccc([NH])cc1 | CS(=O)(=O)CC(N)(C#N)c1ccc([NH-])cc1 | 55.4 |
| CS(=O)(=O)CC([NH])(C#N)c1ccc(N)cc1 | CS(=O)(=O)CC([NH-])(C#N)c1ccc(N)cc1 | 57.4 |
| [CH2]S(=O)(=O)CC(N)(C#N)c1ccc(N)cc1 | [CH2-]S(=O)(=O)CC(N)(C#N)c1ccc(N)cc1 | 59.1 |
| CS(=O)(=O)[CH]C(N)(C#N)c1ccc(N)cc1 | CS(=O)(=O)[CH-]C(N)(C#N)c1ccc(N)cc1 | 63.2 |
| C#Cc1cccc(C(=O)[CH]C(=O)OC)c1 | C#Cc1cccc(C(=O)[CH-]C(=O)OC)c1 | 69.9 |
| CC1[N]C(=O)C1Cl | CC1[N-]C(=O)C1Cl | 74.4 |
| [C]#Cc1cccc(C(=O)CC(=O)OC)c1 | [C-]#Cc1cccc(C(=O)CC(=O)OC)c1 | 81.9 |